A relaxed molecule: calculated positions (pm); atoms in no particular order

18
C5H8ClNO3
Cl 156.0 -299.1 -45.2
C 31.2 168.6 102.0
N -1.0 -81.5 -68.9
H 20.9 -101.3 135.5
H -141.0 86.9 191.6
C -54.1 -64.8 65.8
H -143.6 -126.0 75.2
H 199.9 -68.7 -23.1
H -40.9 -107.2 -269.2
O 145.9 131.9 96.4
H 79.8 347.7 121.2
C -89.6 79.7 95.6
O -2.8 297.9 116.4
C 132.7 -124.2 -87.3
O -207.3 -60.4 -162.1
H 161.0 -114.3 -191.5
C -88.9 -83.8 -173.2
H -158.5 118.5 20.6

SMILES: O=CN(CCl)CCC(=O)O